**Reaction enthalpies from bond strengths (computed, gas phase, 298.15 K, bond dissociation enthalpies in kJ/mol, from a machine-learned potential, ±2 kJ/mol)**

CC(=O)ON=CCF + chloromethane, CCl -> fluoromethane, CF + CC(=O)ON=CCCl
Broken: F-C in CC(=O)ON=CCF 403.6, C-Cl in chloromethane, CCl 349.7
Formed: F-C in fluoromethane, CF 461.5, C-Cl in CC(=O)ON=CCCl 287.0
ΔH = 753.3 - 748.5 = 4.8 kJ/mol

CC(=O)ON=CCN + hydrogen, [H][H] -> acetaldehyde, CC=O + NCC=NO
Broken: C-O in CC(=O)ON=CCN 304.0, H-H in hydrogen, [H][H] 435.4
Formed: C-H in acetaldehyde, CC=O 372.9, O-H in NCC=NO 350.0
ΔH = 739.4 - 722.9 = 16.5 kJ/mol

CC(=O)ON=CCO + methane, C -> CC(=O)ON=CC(C)O + hydrogen, [H][H]
Broken: C-H in CC(=O)ON=CCO 324.8, C-H in methane, C 438.0
Formed: C-C in CC(=O)ON=CC(C)O 288.9, H-H in hydrogen, [H][H] 435.4
ΔH = 762.8 - 724.3 = 38.5 kJ/mol